Enthalpies of isomers of C18H18N2OS2, computed (isolated molecules, 298.15 K, ±0.3 kcal/mol)

isomer: relative enthalpy (kcal/mol)
C(#C[C@H]1CC[C@H]2N[C@H]2[C@H]1CS[C@H]1Cc2scnc21)c1ccco1: 0.0
C(#C[C@H]1CC[C@H]2N[C@@H]2[C@@H]1CS[C@@H]1Cc2scnc21)c1ccco1: 38.0
C(#C[C@H]1CC[C@@H]2N[C@H]2[C@@H]1CS[C@H]1Cc2scnc21)c1ccco1: 38.1